Enthalpies of homolysis of CC1CCCC(S(C)(=O)=O)N1, computed (gas phase, 298.15 K, some bonds left out, ±2 kJ/mol):

bond: radicals formed, enthalpy of homolysis (kJ/mol)
- C-H: [CH2]S(=O)(=O)C1CCCC(C)N1 + hydrogen atom ([H]), 436
- C-H: [CH2]C1CCCC(S(C)(=O)=O)N1 + hydrogen atom ([H]), 429
- C-H: CC1[CH]CCC(S(C)(=O)=O)N1 + hydrogen atom ([H]), 421
- C-H: CC1C[CH]CC(S(C)(=O)=O)N1 + hydrogen atom ([H]), 416
- N-H: CC1CCCC(S(C)(=O)=O)[N]1 + hydrogen atom ([H]), 407
- C-H: C[C]1CCCC(S(C)(=O)=O)N1 + hydrogen atom ([H]), 385
- C-H: CC1CCC[C](S(C)(=O)=O)N1 + hydrogen atom ([H]), 366
- C-C: methyl radical ([CH3]) + CS(=O)(=O)C1CCC[CH]N1, 355
- C-S: CC1CCC[CH]N1 + C[S](=O)=O, 280
- C-S: CC1CCCC([S](=O)=O)N1 + methyl radical ([CH3]), 274